Bond lengths and angles, calculated (gas phase, atoms numbered as in the SMILES, hydrogens last)

O=C(N[C@@H]1CC[C@H]2CCCCCC[C@@H]21)c1ccnnc1:

| bond | length (Å) |
| --- | --- |
| O1=C2 | 1.220 |
| C2-N3 | 1.352 |
| N3-C4 | 1.449 |
| C4-C5 | 1.522 |
| C5-C6 | 1.521 |
| C6-C7 | 1.535 |
| C7-C8 | 1.525 |
| C8-C9 | 1.525 |
| C9-C10 | 1.526 |
| C10-C11 | 1.535 |
| C11-C12 | 1.536 |
| C12-C13 | 1.532 |
| C13-C14 | 1.527 |
| C2-C15 | 1.500 |
| C15:C16 | 1.379 |
| C16:C17 | 1.391 |
| C17:N18 | 1.332 |
| N18:N19 | 1.331 |
| N19:C20 | 1.331 |
| C14-C4 | 1.562 |
| C20:C15 | 1.396 |
| C14-C7 | 1.553 |

| angle | value (degrees) |
| --- | --- |
| O1-C2-N3 | 123.0 |
| O1-C2-C15 | 120.8 |
| N3-C2-C15 | 116.2 |
| C2-N3-C4 | 120.9 |
| N3-C4-C5 | 111.9 |
| N3-C4-C14 | 116.4 |
| C5-C4-C14 | 105.4 |
| C4-C5-C6 | 101.7 |
| C5-C6-C7 | 103.6 |
| C6-C7-C8 | 112.7 |
| C6-C7-C14 | 105.8 |
| C8-C7-C14 | 114.7 |
| C7-C8-C9 | 116.0 |
| C8-C9-C10 | 116.9 |

O=C(N[C@@H]1CC[C@H]2CCCCCC[C@H]21)c1ccnnc1:

| bond | length (Å) |
| --- | --- |
| O1=C2 | 1.221 |
| C2-N3 | 1.351 |
| N3-C4 | 1.458 |
| C4-C5 | 1.523 |
| C5-C6 | 1.539 |
| C6-C7 | 1.553 |
| C7-C8 | 1.527 |
| C8-C9 | 1.530 |
| C9-C10 | 1.534 |
| C10-C11 | 1.533 |
| C11-C12 | 1.527 |
| C12-C13 | 1.528 |
| C13-C14 | 1.534 |
| C2-C15 | 1.500 |
| C15:C16 | 1.379 |
| C16:C17 | 1.391 |
| C17:N18 | 1.332 |
| N18:N19 | 1.331 |
| N19:C20 | 1.331 |
| C14-C4 | 1.534 |
| C20:C15 | 1.396 |
| C14-C7 | 1.548 |

| angle | value (degrees) |
| --- | --- |
| O1-C2-N3 | 123.2 |
| O1-C2-C15 | 120.7 |
| N3-C2-C15 | 116.2 |
| C2-N3-C4 | 121.2 |
| N3-C4-C5 | 109.4 |
| N3-C4-C14 | 111.1 |
| C5-C4-C14 | 103.1 |
| C4-C5-C6 | 104.4 |
| C5-C6-C7 | 106.3 |
| C6-C7-C8 | 111.1 |
| C6-C7-C14 | 105.1 |
| C8-C7-C14 | 118.2 |
| C7-C8-C9 | 117.5 |
| C8-C9-C10 | 117.5 |

CC(C)c1cccc2c(C#N)cccc12:

| bond | length (Å) |
| --- | --- |
| C1-C2 | 1.524 |
| C2-C3 | 1.532 |
| C2-C4 | 1.515 |
| C4:C5 | 1.375 |
| C5:C6 | 1.411 |
| C6:C7 | 1.368 |
| C7:C8 | 1.415 |
| C8:C9 | 1.426 |
| C9-C10 | 1.434 |
| C10#N11 | 1.159 |
| C9:C12 | 1.377 |
| C12:C13 | 1.405 |
| C13:C14 | 1.372 |
| C14:C15 | 1.419 |
| C15:C4 | 1.433 |
| C15:C8 | 1.422 |

| angle | value (degrees) |
| --- | --- |
| C1-C2-C3 | 109.8 |
| C1-C2-C4 | 113.7 |
| C3-C2-C4 | 110.4 |
| C2-C4-C5 | 121.4 |
| C2-C4-C15 | 120.2 |
| C5-C4-C15 | 118.4 |
| C4-C5-C6 | 121.9 |
| C5-C6-C7 | 120.6 |
| C6-C7-C8 | 119.7 |
| C7-C8-C9 | 121.3 |
| C7-C8-C15 | 120.0 |
| C9-C8-C15 | 118.7 |
| C8-C9-C10 | 119.3 |
| C8-C9-C12 | 121.4 |

OB(O)c1ccc2cncnc2n1:

| bond | length (Å) |
| --- | --- |
| O1-B2 | 1.354 |
| B2-O3 | 1.367 |
| B2-C4 | 1.581 |
| C4:C5 | 1.424 |
| C5:C6 | 1.367 |
| C6:C7 | 1.409 |
| C7:C8 | 1.414 |
| C8:N9 | 1.309 |
| N9:C10 | 1.365 |
| C10:N11 | 1.308 |
| N11:C12 | 1.361 |
| C12:N13 | 1.355 |
| N13:C4 | 1.326 |
| C12:C7 | 1.410 |

| angle | value (degrees) |
| --- | --- |
| O1-B2-O3 | 125.3 |
| O1-B2-C4 | 118.8 |
| O3-B2-C4 | 115.9 |
| B2-C4-C5 | 119.7 |
| B2-C4-N13 | 117.2 |
| C5-C4-N13 | 123.1 |
| C4-C5-C6 | 119.6 |
| C5-C6-C7 | 118.0 |
| C6-C7-C8 | 124.3 |
| C6-C7-C12 | 118.9 |
| C8-C7-C12 | 116.8 |
| C7-C8-N9 | 122.6 |
| C8-N9-C10 | 115.5 |
| N9-C10-N11 | 128.1 |

C=CC[C@@H](C=C)OC(=O)Cc1ccncc1:

| bond | length (Å) |
| --- | --- |
| C1=C2 | 1.332 |
| C2-C3 | 1.496 |
| C3-C4 | 1.529 |
| C4-C5 | 1.495 |
| C5=C6 | 1.330 |
| C4-O7 | 1.437 |
| O7-C8 | 1.344 |
| C8=O9 | 1.202 |
| C8-C10 | 1.513 |
| C10-C11 | 1.506 |
| C11:C12 | 1.391 |
| C12:C13 | 1.389 |
| C13:N14 | 1.336 |
| N14:C15 | 1.335 |
| C15:C16 | 1.389 |
| C16:C11 | 1.390 |

| angle | value (degrees) |
| --- | --- |
| C1-C2-C3 | 123.9 |
| C2-C3-C4 | 112.9 |
| C3-C4-C5 | 111.5 |
| C3-C4-O7 | 108.5 |
| C5-C4-O7 | 108.8 |
| C4-C5-C6 | 125.8 |
| C4-O7-C8 | 117.2 |
| O7-C8-O9 | 125.1 |
| O7-C8-C10 | 110.1 |
| O9-C8-C10 | 124.8 |
| C8-C10-C11 | 109.9 |
| C10-C11-C12 | 121.5 |
| C10-C11-C16 | 120.9 |
| C12-C11-C16 | 117.5 |